# Bond dissociation enthalpy by substituent (calculated, isolated molecules, 298.15 K, ±0.5 kcal/mol)

substituent      molecule                   product                             bond dissociation enthalpy (kcal/mol)
phenyl           CC(=O)OCC(C)Cc1ccccc1      CC(=O)OCC(C)[CH]c1ccccc1 + [H]      87.8
ethynyl          C#CCC(C)COC(C)=O           C#C[CH]C(C)COC(C)=O + [H]           89.8
acetyl           CC(=O)CC(C)COC(C)=O        CC(=O)[CH]C(C)COC(C)=O + [H]        92.0
amino            CC(=O)OCC(C)CN             CC(=O)OCC(C)[CH]N + [H]             92.0
methylthio       CSCC(C)COC(C)=O            CS[CH]C(C)COC(C)=O + [H]            93.3
cyano            CC(=O)OCC(C)CC#N           CC(=O)OCC(C)[CH]C#N + [H]           93.3
carboxy          CC(=O)OCC(C)CC(=O)O        CC(=O)OCC(C)[CH]C(=O)O + [H]        95.6
methoxy          COCC(C)COC(C)=O            CO[CH]C(C)COC(C)=O + [H]            95.7
nitro            CC(=O)OCC(C)C[N+](=O)[O-]  CC(=O)OCC(C)[CH][N+](=O)[O-] + [H]  97.1
cyclopropyl      CC(=O)OCC(C)CC1CC1         CC(=O)OCC(C)[CH]C1CC1 + [H]         97.3
tert-butyl       CC(=O)OCC(C)CC(C)(C)C      CC(=O)OCC(C)[CH]C(C)(C)C + [H]      97.8
benzyl           CC(=O)OCC(C)CCc1ccccc1     CC(=O)OCC(C)[CH]Cc1ccccc1 + [H]     98.2
hydroxymethyl    CC(=O)OCC(C)CCO            CC(=O)OCC(C)[CH]CO + [H]            98.3
chloro           CC(=O)OCC(C)CCl            CC(=O)OCC(C)[CH]Cl + [H]            98.4
isopropyl        CC(=O)OCC(C)CC(C)C         CC(=O)OCC(C)[CH]C(C)C + [H]         98.7
acetoxy          CC(=O)OCC(C)COC(C)=O       CC(=O)O[CH]C(C)COC(C)=O + [H]       98.7
ethyl            CCCC(C)COC(C)=O            CC[CH]C(C)COC(C)=O + [H]            98.9
bromo            CC(=O)OCC(C)CBr            CC(=O)OCC(C)[CH]Br + [H]            99.5
fluoro           CC(=O)OCC(C)CF             CC(=O)OCC(C)[CH]F + [H]             100.6
trifluoromethyl  CC(=O)OCC(C)CC(F)(F)F      CC(=O)OCC(C)[CH]C(F)(F)F + [H]      101.4